Bond strengths (calculated, gas phase, 298.15 K, some bonds left out, from a machine-learned potential, ±2 kJ/mol):

C1CCC2CCC2OC1:

bond	radicals formed	bond dissociation enthalpy (kJ/mol)
C-H	C1CCC2CC[C]2OC1 + hydrogen atom, [H]	395
C-H	[CH]1CCCC2CCC2O1 + hydrogen atom, [H]	405
C-H	C1CC[C]2CCC2OC1 + hydrogen atom, [H]	410
C-H	[CH]1CCOC2CCC2C1 + hydrogen atom, [H]	411
C-H	[CH]1CCCOC2CCC12 + hydrogen atom, [H]	414
C-H	[CH]1CCC2CCC2OC1 + hydrogen atom, [H]	416
C-H	[CH]1CC2OCCCCC12 + hydrogen atom, [H]	419
C-H	[CH]1CC2CCCCOC12 + hydrogen atom, [H]	421

CC(=O)Oc1ccncc1C1CC1:

bond	radicals formed	bond dissociation enthalpy (kJ/mol)
C-O	acetyl radical, C[C]=O + [O]c1ccncc1C1CC1	327
C-C	methyl radical, [CH3] + O=[C]Oc1ccncc1C1CC1	397
C-H	CC(=O)Oc1ccncc1[C]1CC1 + hydrogen atom, [H]	409
C-H	[CH2]C(=O)Oc1ccncc1C1CC1 + hydrogen atom, [H]	413
C-O	CC([O])=O + [c]1ccncc1C1CC1	416
C-H	CC(=O)Oc1ccn[c]c1C1CC1 + hydrogen atom, [H]	448
C-H	CC(=O)Oc1c[c]ncc1C1CC1 + hydrogen atom, [H]	451
C-H	CC(=O)Oc1ccncc1C1[CH]C1 + hydrogen atom, [H]	456
C-C	CC(=O)Oc1[c]cncc1 + [CH]1CC1	478
C-H	CC(=O)Oc1[c]cncc1C1CC1 + hydrogen atom, [H]	481

c1cc2c(o1)CCC2:

bond	radicals formed	bond dissociation enthalpy (kJ/mol)
C-H	[CH]1CCc2ccoc21 + hydrogen atom, [H]	352
C-H	[CH]1CCc2occc21 + hydrogen atom, [H]	371
C-H	[CH]1Cc2ccoc2C1 + hydrogen atom, [H]	406
C-H	[c]1coc2c1CCC2 + hydrogen atom, [H]	498
C-H	[c]1cc2c(o1)CCC2 + hydrogen atom, [H]	499

CCC(OC(C)=O)C(C)C:

bond	radicals formed	bond dissociation enthalpy (kJ/mol)
C-C	CC[CH]OC(C)=O + isopropyl radical, C[CH]C	365
C-C	ethyl radical, [CH2]C + CC(=O)O[CH]C(C)C	369
C-C	C[CH]C(CC)OC(C)=O + methyl radical, [CH3]	369
C-C	methyl radical, [CH3] + [CH2]C(OC(C)=O)C(C)C	377
C-O	CC[CH]C(C)C + CC([O])=O	379
C-C	CCC(O[C]=O)C(C)C + methyl radical, [CH3]	390
C-H	CCC(OC(C)=O)[C](C)C + hydrogen atom, [H]	405
C-H	[CH2]C(=O)OC(CC)C(C)C + hydrogen atom, [H]	412
C-H	C[CH]C(OC(C)=O)C(C)C + hydrogen atom, [H]	415
C-H	CC[C](OC(C)=O)C(C)C + hydrogen atom, [H]	417
C-O	CCC([O])C(C)C + acetyl radical, C[C]=O	419
C-H	[CH2]CC(OC(C)=O)C(C)C + hydrogen atom, [H]	424
C-H	[CH2]C(C)C(CC)OC(C)=O + hydrogen atom, [H]	425

O=S(=O)(Nc1nnon1)c1ccccc1:

bond	radicals formed	bond dissociation enthalpy (kJ/mol)
C-S	O=[S](=O)Nc1nnon1 + phenyl radical, [c]1ccccc1	372
C-N	[NH]S(=O)(=O)c1ccccc1 + [c]1nnon1	469
C-H	O=S(=O)(Nc1nnon1)c1cc[c]cc1 + hydrogen atom, [H]	474
C-H	O=S(=O)(Nc1nnon1)c1c[c]ccc1 + hydrogen atom, [H]	475
C-H	O=S(=O)(Nc1nnon1)c1[c]cccc1 + hydrogen atom, [H]	480

CC(=O)Oc1ccnc(C#N)c1:

bond	radicals formed	bond dissociation enthalpy (kJ/mol)
C-O	acetyl radical, C[C]=O + N#Cc1cc([O])ccn1	348
C-C	methyl radical, [CH3] + N#Cc1cc(O[C]=O)ccn1	396
C-H	[CH2]C(=O)Oc1ccnc(C#N)c1 + hydrogen atom, [H]	412
C-O	CC([O])=O + N#Cc1c[c]ccn1	418
C-H	CC(=O)Oc1c[c]nc(C#N)c1 + hydrogen atom, [H]	455
C-H	CC(=O)Oc1[c]cnc(C#N)c1 + hydrogen atom, [H]	477
C-H	CC(=O)Oc1[c]c(C#N)ncc1 + hydrogen atom, [H]	481
C-C	CC(=O)Oc1c[c]ncc1 + [C]#N	527